Tautomeric equilibria, computed (gas phase, 298.15 K, from a machine-learned potential, ±2 kJ/mol)

tautomer A,tautomer B,ΔH (A to B) (kJ/mol),ΔG (A to B) (kJ/mol),B at equilibrium (%)
CC(C)C(C)C(=O)NCS(C)(=O)=O,CC(C)C(C)C(O)=NCS(C)(=O)=O,52,55,<1
CC(C)C(C)C(=O)NCS(C)(=O)=O,CC(=C(O)NCS(C)(=O)=O)C(C)C,107,108,<1